Calculated vibrations (gas phase, harmonic):

CNCS(=O)(=O)c1ccccc1F, C8H10FNO2S:

Frequencies (harmonic, cm-1): 33, 54, 83, 131, 160, 184, 217, 238, 261, 288, 322, 354, 429, 450, 485, 522, 535, 556, 585, 674, 713, 734, 769, 779, 840, 885, 909, 980, 994, 1008, 1050, 1092, 1127, 1146, 1160, 1173, 1184, 1226, 1254, 1292, 1301, 1318, 1327, 1373, 1449, 1467, 1485, 1500, 1512, 1514, 1540, 1632, 1648, 3016, 3060, 3088, 3128, 3132, 3196, 3206, 3216, 3221, 3550
Zero-point energy: 465.1 kJ/mol
Entropy at 298.15 K (vibrations below 60 cm^-1 counted as 60): 461.6 J/(mol K)
Rotational constants (GHz): 1.047, 0.575, 0.558

O=C(Cc1ccc(F)cc1)OC(=O)CC1CC1, C13H13FO3:

Frequencies (harmonic, cm-1): 21, 34, 44, 60, 65, 80, 83, 133, 182, 215, 282, 310, 350, 363, 382, 413, 421, 426, 474, 522, 548, 628, 644, 666, 707, 724, 781, 794, 806, 823, 832, 848, 851, 873, 914, 932, 957, 966, 978, 994, 1020, 1036, 1052, 1079, 1114, 1122, 1137, 1146, 1180, 1202, 1219, 1227, 1235, 1251, 1267, 1282, 1317, 1326, 1329, 1354, 1422, 1450, 1466, 1471, 1479, 1519, 1554, 1644, 1660, 1815, 1840, 3057, 3081, 3123, 3139, 3144, 3149, 3174, 3180, 3192, 3215, 3216, 3233, 3245
Zero-point energy: 619.0 kJ/mol
Entropy at 298.15 K (vibrations below 60 cm^-1 counted as 60): 534.7 J/(mol K)
Rotational constants (GHz): 0.580, 0.418, 0.297

O=c1cc(O)oc2ccccc12, C9H6O3:

Frequencies (harmonic, cm-1): 98, 149, 170, 271, 285, 347, 355, 437, 440, 489, 532, 548, 613, 676, 680, 683, 763, 770, 786, 842, 878, 886, 982, 996, 1010, 1048, 1104, 1144, 1168, 1201, 1241, 1272, 1294, 1342, 1352, 1447, 1502, 1513, 1628, 1664, 1717, 1727, 3192, 3204, 3213, 3218, 3243, 3817
Zero-point energy: 346.5 kJ/mol
Entropy at 298.15 K (vibrations below 60 cm^-1 counted as 60): 386.5 J/(mol K)
Rotational constants (GHz): 1.645, 0.875, 0.571

C#CC/N=C(/COC(C)=O)OC, C8H11NO3:

Frequencies (harmonic, cm-1): 30, 37, 46, 60, 81, 101, 135, 178, 206, 215, 245, 290, 317, 338, 412, 441, 576, 605, 609, 636, 658, 662, 726, 814, 937, 946, 987, 997, 1014, 1069, 1074, 1092, 1134, 1180, 1206, 1250, 1274, 1278, 1322, 1362, 1402, 1423, 1481, 1484, 1488, 1498, 1501, 1515, 1520, 1737, 1807, 2176, 3046, 3049, 3067, 3080, 3108, 3132, 3141, 3160, 3168, 3184, 3464
Zero-point energy: 479.5 kJ/mol
Entropy at 298.15 K (vibrations below 60 cm^-1 counted as 60): 495.6 J/(mol K)
Rotational constants (GHz): 2.287, 0.415, 0.396

C#CC/N=C(\COC(C)=O)OC, C8H11NO3:

Frequencies (harmonic, cm-1): 5, 50, 60, 68, 93, 100, 160, 200, 226, 230, 290, 312, 319, 336, 424, 466, 535, 608, 620, 641, 660, 678, 719, 817, 862, 939, 994, 1018, 1030, 1074, 1086, 1091, 1109, 1186, 1228, 1261, 1271, 1312, 1356, 1361, 1402, 1420, 1474, 1481, 1481, 1488, 1491, 1509, 1514, 1735, 1797, 2171, 3033, 3058, 3068, 3101, 3105, 3138, 3144, 3167, 3171, 3184, 3463
Zero-point energy: 480.8 kJ/mol
Entropy at 298.15 K (vibrations below 60 cm^-1 counted as 60): 487.6 J/(mol K)
Rotational constants (GHz): 1.250, 0.656, 0.519

CS(=O)(=O)c1cccc2c1ccn2CN, C10H12N2O2S:

Frequencies (harmonic, cm-1): 45, 50, 72, 106, 139, 194, 215, 221, 236, 281, 291, 308, 343, 373, 430, 464, 507, 532, 551, 584, 599, 625, 641, 715, 742, 771, 772, 809, 849, 873, 883, 903, 921, 928, 976, 980, 983, 1059, 1076, 1126, 1133, 1164, 1178, 1200, 1232, 1241, 1309, 1349, 1370, 1374, 1379, 1400, 1412, 1444, 1458, 1464, 1472, 1496, 1519, 1548, 1609, 1652, 1676, 3057, 3078, 3132, 3163, 3174, 3183, 3202, 3215, 3244, 3276, 3515, 3602
Zero-point energy: 562.8 kJ/mol
Entropy at 298.15 K (vibrations below 60 cm^-1 counted as 60): 486.7 J/(mol K)
Rotational constants (GHz): 1.210, 0.350, 0.297